**Heats of reaction, computed (isolated molecules, 298.15 K, machine-learned potential, ±4 kJ/mol)**

| reaction | ΔH (kJ/mol) | ΔG (kJ/mol) |
| --- | --- | --- |
| NCc1cc[nH]c1 + nitric acid, O[N+](=O)[O-] → NCc1cc[nH]c1[N+](=O)[O-] + water, O | -137.8 | -128.5 |
| NCc1cc[nH]c1 + methane, C → methylamine, CN + Cc1cc[nH]c1 | 17.3 | 9.6 |
| NCc1cc[nH]c1 + chlorine, ClCl → NCc1c[nH]cc1Cl + hydrogen chloride, Cl | -119.4 | -116.3 |
| NCc1cc[nH]c1 + nitric acid, O[N+](=O)[O-] → NCc1c[nH]cc1[N+](=O)[O-] + water, O | -135.2 | -126.2 |
| NCc1cc[nH]c1 + chlorine, ClCl → NC(Cl)c1cc[nH]c1 + hydrogen chloride, Cl | -150.4 | -146.0 |
| NCc1cc[nH]c1 + chlorine, ClCl → NCc1c[nH]c(Cl)c1 + hydrogen chloride, Cl | -114.0 | -112.5 |
| NCc1ccc(C(N)=O)c(C(F)(F)F)c1 + chlorine, ClCl → NCc1cc(Cl)c(C(N)=O)c(C(F)(F)F)c1 + hydrogen chloride, Cl | -109.7 | -108.5 |
| NCc1ccc(C(N)=O)c(C(F)(F)F)c1 + water, O → ammonia, N + NCc1ccc(C(=O)O)c(C(F)(F)F)c1 | 10.5 | 11.1 |
| NCc1ccc(C(N)=O)c(C(F)(F)F)c1 + nitric acid, O[N+](=O)[O-] → NCc1cc([N+](=O)[O-])c(C(N)=O)c(C(F)(F)F)c1 + water, O | -102.7 | -97.1 |
| NCc1ccc(C(N)=O)c(C(F)(F)F)c1 + chlorine, ClCl → NCc1cc(C(F)(F)F)c(C(N)=O)cc1Cl + hydrogen chloride, Cl | -121.0 | -117.6 |
| NCc1ccc(C(N)=O)c(C(F)(F)F)c1 + methane, C → methylamine, CN + Cc1ccc(C(N)=O)c(C(F)(F)F)c1 | 21.5 | 9.9 |
| NCc1ccc(C(N)=O)c(C(F)(F)F)c1 + chlorine, ClCl → NC(=O)c1ccc(C(N)Cl)cc1C(F)(F)F + hydrogen chloride, Cl | -139.5 | -135.2 |
| NCc1ccc(C(N)=O)c(C(F)(F)F)c1 + nitric acid, O[N+](=O)[O-] → NCc1ccc(C(N)=O)c(C(F)(F)F)c1[N+](=O)[O-] + water, O | -85.8 | -77.4 |
| NCc1ccc(C(N)=O)c(C(F)(F)F)c1 + methane, C → Cc1ccc(CN)cc1C(F)(F)F + formamide, NC=O | 20.4 | 8.4 |